Electron affinities of radicals, computed (isolated molecules, 298.15 K, ±1.8 kJ/mol):

| radical | anion | electron affinity (kJ/mol) |
| --- | --- | --- |
| C=CC(=O)[CH]C(=C)C | C=CC(=O)[CH-]C(=C)C | 193.5 |
| C=CC(=O)[CH]CC | C=CC(=O)[CH-]CC | 183.7 |
| C=CC(=O)[CH]CF | C=CC(=O)[CH-]CF | 226.6 |
| C=CC(=O)[CH]N(C)C | C=CC(=O)[CH-]N(C)C | 136.9 |
| C=CC(=O)[CH]O | C=CC(=O)[CH-]O | 163.6 |
| C=CC(=O)C[O] | C=CC(=O)C[O-] | 228.9 |
| C=CC(=O)[CH]SC | C=CC(=O)[CH-]SC | 190.2 |
| C=C[CH]C(=O)CC(C)C | C=C[CH-]C(=O)CC(C)C | 177.0 |
| C=CCC(=O)[CH]C(C)C | C=CCC(=O)[CH-]C(C)C | 182.8 |
| C=C[CH]C(=O)CC1CO1 | C=C[CH-]C(=O)CC1CO1 | 197.3 |
| C=CCC(=O)[CH]C1CO1 | C=CCC(=O)[CH-]C1CO1 | 213.0 |
| C=C[CH]C(=O)CS | C=C[CH-]C(=O)CS | 210.4 |
| C=CCC(=O)[CH]S | C=CCC(=O)[CH-]S | 178.4 |
| C=CCC(=O)C[S] | C=CCC(=O)C[S-] | 246.7 |
| C=CC[CH]C(=O)F | C=CC[CH-]C(=O)F | 210.9 |
| CC#C[CH]C(=O)F | CC#C[CH-]C(=O)F | 216.7 |
| CC#C[CH]C(=O)[SiH3] | CC#C[CH-]C(=O)[SiH3] | 213.7 |